**Vibrations (calculated, gas phase, harmonic)**

C=C[C@@H]1CC[C@@]2(SC)[C@@H]([C@@H]1C(=O)OC)[C@H](C)[C@]2(N)Br, C14H22BrNO2S:

Vibrational wavenumbers, cm⁻¹: 32, 55, 62, 86, 88, 108, 131, 132, 143, 158, 160, 175, 176, 188, 210, 217, 233, 254, 256, 277, 313, 317, 320, 339, 372, 380, 405, 446, 484, 502, 516, 563, 592, 654, 665, 718, 741, 745, 790, 828, 831, 849, 864, 890, 916, 935, 937, 955, 967, 974, 992, 999, 1032, 1051, 1061, 1071, 1091, 1103, 1132, 1152, 1174, 1183, 1185, 1216, 1218, 1240, 1246, 1254, 1272, 1300, 1306, 1318, 1320, 1345, 1348, 1350, 1366, 1375, 1384, 1395, 1416, 1432, 1456, 1475, 1478, 1490, 1494, 1495, 1498, 1502, 1506, 1507, 1660, 1685, 1785, 2993, 3030, 3036, 3037, 3043, 3064, 3064, 3068, 3084, 3086, 3105, 3124, 3125, 3133, 3140, 3146, 3148, 3165, 3179, 3235, 3508, 3594
Zero-point energy: 9.387 eV
Entropy at 298.15 K (vibrations below 60 cm^-1 counted as 60): 627.8 J/(mol K)
Rotational constants (GHz): 0.385, 0.230, 0.190

C=C[C@@H]1CC[C@@]2(SC)[C@H]([C@@H]1C(=O)OC)[C@@H](C)[C@]2(N)Br, C14H22BrNO2S:

Vibrational wavenumbers, cm⁻¹: 47, 54, 66, 73, 76, 106, 118, 127, 143, 158, 167, 174, 192, 197, 211, 222, 229, 248, 260, 294, 311, 321, 337, 345, 363, 378, 396, 423, 451, 508, 556, 578, 621, 634, 682, 712, 740, 752, 784, 822, 839, 852, 870, 892, 902, 940, 943, 944, 975, 981, 1000, 1020, 1025, 1046, 1050, 1060, 1077, 1100, 1127, 1161, 1174, 1184, 1193, 1215, 1221, 1226, 1237, 1260, 1268, 1279, 1287, 1309, 1317, 1326, 1342, 1353, 1360, 1370, 1381, 1392, 1416, 1462, 1466, 1476, 1479, 1483, 1487, 1496, 1498, 1507, 1508, 1510, 1663, 1686, 1788, 3034, 3042, 3046, 3047, 3059, 3063, 3066, 3075, 3086, 3095, 3098, 3111, 3134, 3136, 3138, 3145, 3148, 3148, 3177, 3234, 3510, 3596
Zero-point energy: 9.391 eV
Entropy at 298.15 K (vibrations below 60 cm^-1 counted as 60): 630.0 J/(mol K)
Rotational constants (GHz): 0.502, 0.181, 0.163

C=C[C@@H]1CC[C@@]2(SC)[C@H]([C@@H]1C(=O)OC)[C@H](C)[C@]2(N)Br, C14H22BrNO2S:

Vibrational wavenumbers, cm⁻¹: 48, 57, 68, 72, 74, 105, 118, 127, 147, 160, 172, 180, 187, 196, 209, 215, 230, 241, 248, 296, 308, 323, 336, 356, 368, 387, 410, 429, 451, 491, 546, 580, 603, 671, 681, 709, 739, 757, 782, 816, 838, 853, 878, 890, 900, 939, 942, 950, 975, 984, 1001, 1018, 1022, 1043, 1059, 1066, 1076, 1080, 1136, 1157, 1163, 1184, 1190, 1216, 1218, 1234, 1237, 1261, 1263, 1267, 1303, 1312, 1317, 1326, 1340, 1353, 1360, 1372, 1381, 1392, 1418, 1456, 1465, 1476, 1479, 1483, 1486, 1496, 1501, 1507, 1508, 1512, 1663, 1686, 1786, 3042, 3044, 3045, 3048, 3058, 3063, 3067, 3071, 3084, 3088, 3099, 3114, 3134, 3138, 3145, 3146, 3147, 3147, 3176, 3233, 3507, 3595
Zero-point energy: 9.392 eV
Entropy at 298.15 K (vibrations below 60 cm^-1 counted as 60): 629.4 J/(mol K)
Rotational constants (GHz): 0.516, 0.182, 0.165

C=C[C@@H]1CC[C@@]23CCCCC[C@@H]2CN(C(F)F)C[C@@H]13, C16H25F2N:

Vibrational wavenumbers, cm⁻¹: 33, 48, 67, 72, 87, 96, 140, 153, 196, 226, 238, 245, 260, 293, 303, 306, 349, 378, 390, 395, 445, 489, 511, 525, 531, 552, 607, 642, 656, 692, 704, 760, 778, 786, 802, 856, 870, 889, 926, 935, 936, 953, 968, 982, 990, 993, 1005, 1021, 1023, 1032, 1048, 1064, 1082, 1090, 1110, 1128, 1134, 1144, 1156, 1166, 1170, 1198, 1216, 1229, 1242, 1251, 1262, 1270, 1280, 1284, 1294, 1312, 1319, 1324, 1325, 1333, 1350, 1355, 1365, 1371, 1374, 1377, 1390, 1394, 1398, 1402, 1410, 1415, 1428, 1447, 1466, 1484, 1489, 1494, 1494, 1503, 1510, 1513, 1517, 1517, 1689, 2976, 3005, 3006, 3015, 3018, 3026, 3030, 3033, 3040, 3049, 3055, 3057, 3058, 3064, 3065, 3065, 3083, 3088, 3095, 3103, 3106, 3122, 3122, 3141, 3233
Zero-point energy: 10.685 eV
Entropy at 298.15 K (vibrations below 60 cm^-1 counted as 60): 559.2 J/(mol K)
Rotational constants (GHz): 0.438, 0.345, 0.228